Reaction enthalpies from bond strengths (calculated, gas phase, 298.15 K, bond dissociation enthalpies in kcal/mol, ±0.5 kcal/mol):

C=CCC(Br)C=C + CCl -> C=CC(C)Br + C=CCCl: ΔH -0.9 kcal/mol
  broken: C-C in C=CCC(Br)C=C 61.2, C-Cl in CCl 83.6
  formed: C-C in C=CC(C)Br 76.3, C-Cl in C=CCCl 69.4

C=CCCC(Br)N(C)C + C -> C=CC + CCC(Br)N(C)C: ΔH 2.9 kcal/mol
  broken: C-C in C=CCCC(Br)N(C)C 100.9, C-H in C 104.7
  formed: C-C in C=CC 101.1, C-H in CCC(Br)N(C)C 101.6

C=CCCCBr + F -> C=CCF + CCBr: ΔH 12.8 kcal/mol
  broken: C-C in C=CCCCBr 73.4, F-H in F 136.3
  formed: C-F in C=CCF 97.3, C-H in CCBr 99.6

CC#CC(C)Br + Cl -> CC#CCl + CCBr: ΔH 15.5 kcal/mol
  broken: C-C in CC#CC(C)Br 120.8, Cl-H in Cl 103.0
  formed: C-Cl in CC#CCl 109.7, C-H in CCBr 98.6